## Tautomeric equilibria, computed (gas phase, 298.15 K, ±1.5 kJ/mol)

tautomer A: tautomer B, ΔH (A to B) (kJ/mol), ΔG (A to B) (kJ/mol)
C=C(O)CC1CCN1: CC(=O)CC1CCN1, -35.1, -41.4
CC(O)=CC1CCN1: CC(=O)CC1CCN1, -32.3, -35.2